**Tautomeric equilibria, computed (isolated molecules, 298.15 K, ±0.02 eV)**

tautomer A: tautomer B; ΔH (A to B) (eV); ΔG (A to B) (eV)
CS(=O)(=O)c1ccc(C(N)=O)nn1: CS(=O)(=O)c1ccc(C(=N)O)nn1; 0.615; 0.625
CS(=O)(=O)c1ccc(N)nn1: CS(=O)(=O)c1ccc(=N)[nH]n1; 0.392; 0.389
CS(=O)(=O)c1ccc(O)nn1: CS(=O)(=O)c1ccc(=O)[nH]n1; -0.189; -0.197
CSc1ccc(C(N)=O)nn1: CSc1ccc(C(=N)O)nn1; 0.507; 0.532